Isomers (calculated, gas phase, 298.15 K):

C5H7N3O2 (±1.9 kJ/mol)

isomer: relative enthalpy (kJ/mol)
NCc1cc(=O)[nH]c(=O)[nH]1: 0.0
CC(=O)NC(=O)NCC#N: 34.6
Nc1nc(=O)[nH]cc1CO: 60.3
COc1c[nH]c(=O)nc1N: 111.2
CC#CNC(=O)NC(N)=O: 126.2
N#CCNC(=O)N[C@H]1CO1: 219.3
[N-]=[N+]=NC(=O)[C@H]1CCCO1: 301.1
NCc1ccc([N+](=O)[O-])[nH]1: 391.4

C4H7ClO2S (±0.8 kJ/mol)

C/C(Cl)=C\S(C)(=O)=O: 0.0
C/C(Cl)=C/S(C)(=O)=O: 4.3

C6H10OSi (±0.8 kJ/mol)

CC(=O)/C=C/C=C/[SiH3]: 0.0
CC(=O)/C=C/C=C\[SiH3]: 5.7
CC(=O)/C=C\C=C\[SiH3]: 9.0
CC(=O)/C=C\C=C/[SiH3]: 16.6

C11H18N2OSSi (±1.1 kJ/mol)

C[Si](C)(C)[C@H]1CC[C@@H]2SCc3nnoc3[C@H]12: 0.0
C[Si](C)(C)[C@H]1CC[C@H]2SCc3nnoc3[C@H]21: 5.9
C[Si](C)(C)[C@H]1CC[C@H]2SCc3nnoc3[C@@H]21: 12.4
C[Si](C)(C)[C@H]1CC[C@@H]2SCc3nnoc3[C@@H]12: 20.0

C7H13NO (±1.7 kJ/mol)

CC(C)[C@H]1CCC(=O)N1: 0.0
CC[C@H]1CC[C@@H]1C(N)=O: 72.3
CCN(C)/C=C/C(C)=O: 128.1
C=C[C@H](C)N/C=C\CO: 211.6
CC(C)(C)C1=NOCC1: 212.1

C8H9NO (±1.9 kJ/mol)

CC(=O)c1ccccc1N: 0.0
2-(2-oxopropyl)pyridine, CC(=O)Cc1ccccn1: 43.0
CNc1ccccc1C=O: 45.6
CCc1cncc(C=O)c1: 64.6
O=NCCc1ccccc1: 254.5
C#CCC1=C[C@H]1NC(C)=O: 393.9

C8H14O2 (±0.8 kJ/mol)

OCCCO/C=C\C1CC1: 0.0
OCCCO/C=C/C1CC1: 3.4

C8H11FO2S (±0.9 kJ/mol)

CS(=O)(=O)[C@@H]1C=C[C@H](CF)C=C1: 0.0
CS(=O)(=O)[C@@H]1C=C[C@@H](CF)C=C1: 2.9